Calculated conformers of C#CCC(=O)CO[N+](=O)[O-] (gas phase, atoms numbered as in the SMILES, hydrogens last, ±0.1 kcal/mol)

| conformer | shape | relative energy (kcal/mol) |
| --- | --- | --- |
| 1 | C2-C3-C4-O5 147°; C3-C4-C6-O7 -173°; C4-C6-O7-N8 69°; C6-O7-N8-O9 8° | 0.00 |
| 2 | C2-C3-C4-O5 -119°; C3-C4-C6-O7 26°; C4-C6-O7-N8 69°; C6-O7-N8-O9 -5° | 1.06 |
| 3 | C2-C3-C4-O5 131°; C3-C4-C6-O7 -32°; C4-C6-O7-N8 128°; C6-O7-N8-O9 -174° | 1.25 |
| 4 | C2-C3-C4-O5 -13°; C3-C4-C6-O7 169°; C4-C6-O7-N8 -68°; C6-O7-N8-O9 174° | 1.92 |

15
C#CCC(=O)CO[N+](=O)[O-] conformer 1, 0.00 kcal/mol
C -2.14 -2.26 0.49
C -1.16 -1.90 -0.13
C 0.02 -1.45 -0.84
C 0.78 -0.33 -0.14
O 1.97 -0.23 -0.21
C -0.07 0.68 0.62
O 0.69 1.77 1.09
N 1.16 2.60 0.05
O 0.75 2.37 -1.06
O 1.91 3.44 0.43
H -3.00 -2.58 1.02
H -0.26 -1.06 -1.83
H 0.72 -2.27 -1.00
H -0.91 1.01 0.01
H -0.46 0.21 1.52

15
C#CCC(=O)CO[N+](=O)[O-] conformer 2, 1.06 kcal/mol
C 0.51 2.23 -1.74
C 0.80 1.56 -0.78
C 1.09 0.75 0.40
C -0.19 0.39 1.14
O -0.39 0.74 2.28
C -1.27 -0.35 0.38
O -0.80 -1.14 -0.71
N -0.05 -2.26 -0.28
O 0.16 -2.35 0.90
O 0.29 -2.96 -1.19
H 0.28 2.82 -2.59
H 1.73 1.30 1.10
H 1.61 -0.16 0.11
H -1.85 -0.95 1.08
H -1.91 0.38 -0.11

15
C#CCC(=O)CO[N+](=O)[O-] conformer 3, 1.25 kcal/mol
C 0.18 -2.20 -0.82
C -0.62 -1.30 -0.75
C -1.53 -0.16 -0.67
C -0.79 1.16 -0.76
O -1.13 2.04 -1.51
C 0.45 1.34 0.11
O 0.27 0.62 1.33
N 1.33 -0.28 1.65
O 1.08 -0.92 2.63
O 2.31 -0.27 0.96
H 0.87 -3.01 -0.88
H -2.06 -0.19 0.29
H -2.26 -0.18 -1.47
H 0.58 2.39 0.33
H 1.32 0.96 -0.43

15
C#CCC(=O)CO[N+](=O)[O-] conformer 4, 1.92 kcal/mol
C 2.26 2.78 -0.56
C 1.48 2.05 -0.01
C 0.54 1.16 0.65
C 0.30 -0.14 -0.09
O 0.65 -0.36 -1.22
C -0.43 -1.19 0.73
O -0.84 -2.30 -0.04
N -1.86 -1.95 -0.96
O -2.14 -2.85 -1.70
O -2.32 -0.84 -0.88
H 2.94 3.43 -1.05
H -0.44 1.64 0.75
H 0.87 0.94 1.67
H 0.26 -1.63 1.45
H -1.26 -0.75 1.27